Calculated enthalpies of isomers (isolated molecules, 298.15 K):

**C5H10F3NO2Si (±0.2 kcal/mol)**

isomer,relative enthalpy (kcal/mol)
CO/C(COC(F)(F)F)=N\C[SiH3],2.7
CO/C(COC(F)(F)F)=N/C[SiH3],0.0

**C9H16O2 (±0.2 kcal/mol)**

isomer,relative enthalpy (kcal/mol)
COC(=O)C/C=C\C(C)(C)C,4.3
COC(=O)C/C=C/C(C)(C)C,0.0

**C15H19F (±0.3 kcal/mol)**

isomer,relative enthalpy (kcal/mol)
C=C[C@H](CC)C[C@H](C=C)c1ccc(F)cc1,0.6
C=C[C@H](CC)C[C@@H](C=C)c1ccc(F)cc1,0.0

**C16H20N4OS2 (±0.3 kcal/mol)**

isomer,relative enthalpy (kcal/mol)
N[C@H]1C[C@H]([C@@H](O)Nc2cnc(C/N=C\c3ccccc3)s2)CS1,5.9
N[C@H]1C[C@H]([C@@H](O)Nc2cnc(C/N=C/c3ccccc3)s2)CS1,1.4
N[C@H]1C[C@H]([C@H](O)Nc2cnc(C/N=C/c3ccccc3)s2)CS1,0.9
N[C@H]1C[C@@H]([C@H](O)Nc2cnc(C/N=C/c3ccccc3)s2)CS1,0.0

**C11H11Br (±0.2 kcal/mol)**

isomer,relative enthalpy (kcal/mol)
C=C(/C=C\Br)c1ccc(C)cc1,1.9
C=C(/C=C/Br)c1ccc(C)cc1,0.0

**C4H5FN2OS (±0.4 kcal/mol)**

isomer,relative enthalpy (kcal/mol)
C[C@H](F)Oc1csnn1,24.0
C[C@H](O)c1nc(F)ns1,0.0

**C16H15N5O2 (±1 kcal/mol)**

isomer,relative enthalpy (kcal/mol)
NN(COc1ccccc1)c1cncc2cc(/C=N/O)ncc12,78.9
COc1cc(C=O)cc([C@H](C)[C@H](C#N)Cc2nc(C#N)n[nH]2)c1,33.1
O=C(Nc1cccc(OCc2ccccn2)c1)Nc1cc[nH]n1,10.3
NCCOc1ccc2ccc(C(=O)Nc3ncncn3)cc2c1,0.0

**C18H27N (±0.3 kcal/mol)**

isomer,relative enthalpy (kcal/mol)
c1ccc(NC[C@H]2CCC[C@@H]3CCCCC[C@@H]32)cc1,2.2
c1ccc(NC[C@H]2CCC[C@@H]3CCCCC[C@H]32)cc1,0.1
c1ccc(NC[C@H]2CCC[C@H]3CCCCC[C@@H]32)cc1,0.1
c1ccc(NC[C@H]2CCC[C@H]3CCCCC[C@H]32)cc1,0.0